# Isomers, computed (gas phase, 298.15 K)

## C18H17F2NO3 (±0.015 eV)

isomer: ΔH relative to the lowest isomer listed (eV)
O=C(O[C@H]1CC[C@@H]2C[C@@H]21)c1cc(Oc2ccc[nH]2)ccc1C(F)F: 0.000
O=C(O[C@H]1CC[C@H]2C[C@H]21)c1cc(Oc2ccc[nH]2)ccc1C(F)F: 0.015

## C11H22N2O (±0.01 eV)

C[C@H]1C[C@H]2[C@H](C)OCN[C@]2(C)N(C)C1: 0.000
C[C@H]1C[C@H]2[C@@H](C)OCN[C@@]2(C)N(C)C1: 0.048
C[C@H]1C[C@H]2[C@H](C)OCN[C@@]2(C)N(C)C1: 0.108
C[C@H]1C[C@@H]2[C@H](C)OCN[C@]2(C)N(C)C1: 0.139

## C10H11NOS (±0.02 eV)

NC(=O)C1=CCC[C@H]1c1cccs1: 0.000
C=C[C@H](S/C=C\O)c1ccncc1: 1.461
CC(=O)N[C@H]1[C@H]2[C@@H](c3cccs3)[C@@H]12: 2.010
C[S@](=O)[C@@H]1C=C(c2ccncc2)C1: 2.273
C[S@](=O)[C@@H]1C=C1c1ccc(N)cc1: 2.821
C[S@](=O)C1=C[C@@H]1c1ccc(N)cc1: 3.222